## Calculated conformers (isolated molecules, atoms numbered as in the SMILES, hydrogens last, machine-learned potential, ±0.4 kJ/mol)

### CCc1cc[nH]c1C(=O)OC

{"conformer": "1", "shape": "C1-C2-C3-C4 95°; N6-C7-C8-O9 1°; C7-C8-O10-C11 -180°", "delta_e_kj_per_mol": 0.0}
{"conformer": "2", "shape": "C1-C2-C3-C4 0°; N6-C7-C8-O9 0°; C7-C8-O10-C11 180°", "delta_e_kj_per_mol": 2.1}
{"conformer": "3", "shape": "C1-C2-C3-C4 -96°; N6-C7-C8-O9 178°; C7-C8-O10-C11 180°", "delta_e_kj_per_mol": 2.6}
{"conformer": "4", "shape": "C1-C2-C3-C4 0°; N6-C7-C8-O9 -180°; C7-C8-O10-C11 -180°", "delta_e_kj_per_mol": 5.1}

### C=C[C@H]1CC[C@H](C(=O)N/C(=C\[C@H](NN)[C@H](O)Br)c2cnnnc2)C1

{"conformer": "1", "shape": "C1-C2-C3-C4 122°; C5-C6-C7-O8 -84°; C6-C7-N9-C10 -177°; C7-N9-C10-C11 -137°; C10-C11-C12-N13 -91°", "delta_e_kj_per_mol": 0.0}
{"conformer": "2", "shape": "C1-C2-C3-C4 -124°; C5-C6-C7-O8 -112°; C6-C7-N9-C10 -175°; C7-N9-C10-C11 137°; C10-C11-C12-N13 37°", "delta_e_kj_per_mol": 20.1}
{"conformer": "3", "shape": "C1-C2-C3-C4 122°; C5-C6-C7-O8 -104°; C6-C7-N9-C10 -13°; C7-N9-C10-C11 -125°; C10-C11-C12-N13 22°", "delta_e_kj_per_mol": 24.9}
{"conformer": "4", "shape": "C1-C2-C3-C4 -2°; C5-C6-C7-O8 -40°; C6-C7-N9-C10 -177°; C7-N9-C10-C11 143°; C10-C11-C12-N13 -19°", "delta_e_kj_per_mol": 25.0}
{"conformer": "5", "shape": "C1-C2-C3-C4 127°; C5-C6-C7-O8 -20°; C6-C7-N9-C10 175°; C7-N9-C10-C11 140°; C10-C11-C12-N13 -133°", "delta_e_kj_per_mol": 26.8}